# Calculated bonds broken and formed (gas phase, 298.15 K, bond dissociation enthalpies in kJ/mol, ±1.9 kJ/mol)

CS(=O)COC(F)(F)F + hydrogen, [H][H] -> OC(F)(F)F + dimethyl sulfoxide, CS(C)=O
Broken: O-C in CS(=O)COC(F)(F)F 390.9, H-H in hydrogen, [H][H] 435.4
Formed: O-H in OC(F)(F)F 500.1, C-H in dimethyl sulfoxide, CS(C)=O 424.5
ΔH = 826.3 - 924.6 = -98.3 kJ/mol

CS(=O)C[SiH3] + chloromethane, CCl -> dimethyl sulfoxide, CS(C)=O + [SiH3]CCl
Broken: S-C in CS(=O)C[SiH3] 219.4, C-Cl in chloromethane, CCl 349.7
Formed: S-C in dimethyl sulfoxide, CS(C)=O 227.0, C-Cl in [SiH3]CCl 334.8
ΔH = 569.1 - 561.8 = 7.3 kJ/mol